Geometry, computed (isolated molecules, Å, at the energy minimum)

23
C6H11NO3S2
H 0.859 -2.846 -2.825
H -1.375 1.138 2.597
H -1.212 0.786 0.070
O -0.826 -3.147 -0.598
H 0.020 3.915 3.625
H 1.484 -1.835 -0.345
C -0.296 0.877 0.657
C 0.757 1.588 -0.181
H 1.087 -0.503 1.579
H 0.348 2.431 -0.729
C 0.721 -1.066 -0.453
O -0.486 3.109 3.503
C -0.035 -2.233 -2.902
C 0.235 -0.541 0.898
N -0.028 2.646 2.263
C -0.622 1.568 1.940
S -0.648 -1.896 -1.282
H -0.829 -2.786 -3.398
H -0.517 -1.202 1.329
H 1.584 1.932 0.436
S 1.372 0.351 -1.370
H 0.160 -1.296 -3.414
O -1.755 -0.990 -1.397
SMILES: CS(=O)(=O)[C@@H]1C[C@@H](/C=N/O)CS1

22
C6H11NO3S
C 1.850 0.364 -0.313
O 0.100 1.082 -3.264
H -2.427 -1.419 2.774
O -0.428 0.642 2.873
H 2.179 -0.425 0.367
C -0.340 -0.439 -0.926
H -0.469 -1.467 -0.596
H -1.089 -0.203 -1.677
O 0.232 -1.514 1.837
H -1.263 1.219 0.224
H 1.528 -1.155 -1.836
H 1.070 1.635 1.168
C 1.071 -0.228 -1.484
N 0.838 1.251 0.261
H 2.716 0.943 -0.633
H -2.476 -1.504 0.993
S -0.603 -0.343 1.840
H 2.076 1.133 -2.916
C 1.077 0.742 -2.646
C -0.416 0.532 0.264
H -2.934 0.015 1.839
C -2.292 -0.862 1.850
SMILES: CS(=O)(=O)[C@@H]1C[C@@H](C=O)CN1